# Molecules in contact (computed, isolated molecules, best geometry found, against the relaxed molecules far apart, ±0.4 kJ/mol)

| pair | interaction energy (kJ/mol) | closest contact |
| --- | --- | --- |
| C=CC[SiH2]C with CCl | -12 | H···H 2.44 Å |
| Sc1ccco1 with C1CCOC1 | -16 | H···O 2.23 Å |
| CC(N)(O)O with CF | -19 | H···F 1.93 Å |
| C#CC[C@@H](O)Cl with N#Cc1ccccc1 | -28 | H···N 1.99 Å |
| C#CCCCO with OC=O | -42 | O···H 1.74 Å |
| CC[C@@H](O)Cl with Nc1ccccc1 | -43 | H···N 1.90 Å |
| C[O-] with S=C=S | -90 | O···S 2.15 Å |
| [OH3+] with S | -100 | H···S 1.81 Å |

20
C=CC[SiH2]C and CCl, interaction energy -12 kJ/mol
C 0.351 -1.640 1.378
C 0.764 -1.827 0.123
C 1.634 -0.881 -0.640
Si 0.722 -0.090 -2.081
C -0.710 0.942 -1.483
H 0.666 -0.773 1.945
H -0.295 -2.356 1.866
H 0.434 -2.715 -0.408
H 2.502 -1.407 -1.046
H 2.005 -0.093 0.020
H 0.228 -1.165 -2.972
H 1.667 0.747 -2.852
H -1.418 0.324 -0.930
H -0.358 1.733 -0.821
H -1.237 1.402 -2.318
C -1.532 1.501 2.042
Cl 0.110 2.189 2.065
H -2.098 1.998 1.263
H -1.451 0.440 1.836
H -1.983 1.673 3.012

23
Sc1ccco1 and C1CCOC1, interaction energy -16 kJ/mol
S -0.570 -4.336 -0.604
C -0.001 -3.237 0.617
C 0.511 -3.458 1.856
C 0.697 -2.171 2.450
C 0.287 -1.266 1.528
O -0.151 -1.895 0.403
H 0.448 -4.180 -1.462
H 0.724 -4.423 2.280
H 1.082 -1.951 3.429
H 0.232 -0.190 1.502
C 0.573 2.316 -1.576
C -0.934 2.135 -1.739
C -1.292 1.357 -0.478
O -0.324 1.732 0.514
C 0.676 2.558 -0.081
H 0.976 3.138 -2.165
H 1.098 1.400 -1.847
H -1.427 3.107 -1.742
H -1.213 1.604 -2.646
H -2.286 1.591 -0.100
H -1.222 0.280 -0.642
H 0.474 3.606 0.159
H 1.640 2.283 0.343

17
CC(N)(O)O and CF, interaction energy -19 kJ/mol
C 1.652 -0.628 -0.204
C 0.515 -0.478 0.790
N 0.806 -1.187 2.002
O -0.687 -1.009 0.254
O 0.266 0.868 1.070
H 2.567 -0.201 0.205
H 1.817 -1.678 -0.436
H 1.396 -0.097 -1.118
H 0.113 -0.926 2.693
H 1.709 -0.903 2.358
H -0.636 -1.960 0.377
H 0.030 1.308 0.245
C -1.983 1.350 -1.656
F -0.690 1.844 -1.462
H -2.120 0.502 -0.993
H -2.684 2.148 -1.430
H -2.071 1.046 -2.695